# Computed heats of reaction (isolated molecules, 298.15 K, from a machine-learned potential, ±0.6 kcal/mol)

reaction: heat of reaction (kcal/mol)
O=C[N+](=O)[O-] + O (water) → O=CO (formic acid) + O=[NH+][O-]: -11.6
O=C[N+](=O)[O-] + OO (hydrogen peroxide) → O=C(O)[N+](=O)[O-] + O (water): -83.8
O=C[N+](=O)[O-] + 3 [H][H] (hydrogen) → NC=O (formamide) + 2 O (water): -128.9
C#CCC=CCC + [H][H] (hydrogen) → C#CCCCCC: -28.8
C#CCC=CCC + Br (hydrogen bromide) → C#CCCC(Br)CC: -19.1
C#CCC=CCC + O (water) → C#CCCC(O)CC: -11.4
C#CCC=CCC + C (methane) → C#CCC=CC + CC (ethane): 2.4
COCC(C)CC(N)=O + C (methane) → CCC(N)=O + CCCOC: 5.6
COCC(C)CC(N)=O + O (water) → COCC(C)CC(=O)O + N (ammonia): 1.2
COCC(C)CC(N)=O + ClCl (chlorine) → COCC(C)(Cl)CC(N)=O + Cl (hydrogen chloride): -31.5
COCC(C)CC(N)=O + ClCl (chlorine) → COCC(CCl)CC(N)=O + Cl (hydrogen chloride): -29.0
N#CCN=CCC(=O)O + CO (methanol) → COC(=O)CC=NCC#N + O (water): -5.2
N#CCN=CCC(=O)O + O (water) → NC(=O)CN=CCC(=O)O: -22.1
N#CCN=CCC(=O)O + ClCl (chlorine) → N#CC(Cl)N=CCC(=O)O + Cl (hydrogen chloride): -25.8
N#CCN=CCC(=O)O + CN (methylamine) → CNC(=O)CC=NCC#N + O (water): -7.3
OCc1ccc(F)o1 + O[N+](=O)[O-] (nitric acid) → O=[N+]([O-])c1cc(CO)oc1F + O (water): -23.9
OCc1ccc(F)o1 → O=Cc1ccc(F)o1 + [H][H] (hydrogen): 15.0
OCc1ccc(F)o1 + C (methane) → CO (methanol) + Cc1ccc(F)o1: 3.5
OCc1ccc(F)o1 + O[N+](=O)[O-] (nitric acid) → O=[N+]([O-])c1cc(F)oc1CO + O (water): -27.8
CSC1CNCNC1 + OO (hydrogen peroxide) → CS(=O)C1CNCNC1 + O (water): -50.8
CSC1CNCNC1 + ClCl (chlorine) → ClCSC1CNCNC1 + Cl (hydrogen chloride): -27.9
CSC1CNCNC1 + ClCl (chlorine) → CSC1(Cl)CNCNC1 + Cl (hydrogen chloride): -33.6